Heats of reaction (calculated, gas phase, 298.15 K, ±1.8 kJ/mol):

reaction: type; reaction enthalpy (kJ/mol)
[N-]=[N+]=CCO + ClCl ⇌ [N-]=[N+]=CC(O)Cl + Cl: chlorination of a saturated carbon; -130.2
[N-]=[N+]=CCO ⇌ [N-]=[N+]=CC=O + [H][H]: loss of hydrogen from the alcohol; 38.8
[N-]=[N+]=CCO + O ⇌ OCCO + N#N: exchange of diazo nitrogen for water; -243.2
[N-]=[N+]=CCO + C ⇌ C=[N+]=[N-] + CCO: exchange of groups with methane; 12.9
[N-]=[N+]=CCl + O ⇌ OCCl + N#N: exchange of diazo nitrogen for water; -279.1
[N-]=[N+]=COC(F)(F)F + O ⇌ OCOC(F)(F)F + N#N: exchange of diazo nitrogen for water; -301.1
[N-]=[N+]=C[N+](=O)[O-] + O ⇌ O=[N+]([O-])CO + N#N: exchange of diazo nitrogen for water; -259.1
[N-]=[N+]=C[N+](=O)[O-] + 3 [H][H] ⇌ [N-]=[N+]=CN + 2 O: reduction of the nitro group with hydrogen; -436.5
[N-]=[N+]=Cc1ccncc1 + O ⇌ OCc1ccncc1 + N#N: exchange of diazo nitrogen for water; -213.9
[N-]=[N+]=Cc1ccncc1 + O[N+](=O)[O-] ⇌ [N-]=[N+]=Cc1ccnc([N+](=O)[O-])c1 + O: nitration of the aromatic ring with nitric acid; -120.7
[N-]=[N+]=Cc1ccncc1 + C ⇌ C=[N+]=[N-] + Cc1ccncc1: exchange of groups with methane; 30.9
[N-]=[N+]=Cc1ccncc1 + ClCl ⇌ [N-]=[N+]=Cc1ccncc1Cl + Cl: chlorination of the aromatic ring; -121.2
C#CC=[O+][O-] + C ⇌ C#CC + C=[O+][O-]: exchange of groups with methane; 25.9
C#CC=[O+][O-] + [H][H] ⇌ C=CC=[O+][O-]: hydrogenation of the C#C bond to C=C; -199.7
C#CC=[O+][O-] + C ⇌ C#C + CC=[O+][O-]: exchange of groups with methane; 2.1